Calculated acidities (gas phase, 298.15 K, ±0.7 kcal/mol)

Cc1ccc2ccccc2c1C(N)=O

{"ion_formed": "Cc1ccc2ccccc2c1C([NH-])=O", "atom": "N", "deprotonation_enthalpy_kcal_per_mol": 352.6}

Cc1ccc2nc(CC(O)C(C)(C)C)ccc2c1

{"ion_formed": "Cc1ccc2nc(CC([O-])C(C)(C)C)ccc2c1", "atom": "O", "deprotonation_enthalpy_kcal_per_mol": 365.5}

Cc1cccc(C(=O)NC2CCNCC(C(C)(C)C)C2)c1

{"ion_formed": "Cc1cccc(C(=O)[N-]C2CCNCC(C(C)(C)C)C2)c1", "atom": "N", "deprotonation_enthalpy_kcal_per_mol": 351.7}
{"ion_formed": "Cc1cccc(C(=O)NC2CC[N-]CC(C(C)(C)C)C2)c1", "atom": "N", "deprotonation_enthalpy_kcal_per_mol": 381.2}